Calculated vibrations of CO/C(CCCO)=N\CCO, C7H15NO3 (gas phase, harmonic):

Frequencies (harmonic, cm-1): 12, 42, 61, 97, 111, 119, 172, 197, 231, 248, 282, 311, 349, 366, 445, 494, 504, 536, 595, 673, 776, 821, 880, 899, 917, 970, 1055, 1060, 1097, 1106, 1113, 1115, 1129, 1175, 1186, 1210, 1235, 1242, 1258, 1268, 1294, 1322, 1378, 1386, 1392, 1400, 1444, 1455, 1474, 1478, 1488, 1495, 1516, 1516, 1528, 1532, 1731, 3005, 3015, 3019, 3044, 3051, 3066, 3067, 3079, 3101, 3113, 3128, 3156, 3161, 3778, 3858
Zero-point energy: 597.1 kJ/mol
Entropy at 298.15 K (vibrations below 60 cm^-1 counted as 60): 477.1 J/(mol K)
Rotational constants (GHz): 1.563, 0.599, 0.503